**Conformers of CCc1ccc2ccc(C#N)cc2n1, computed (isolated molecules, atoms numbered as in the SMILES, hydrogens last, ±0.004 eV)**

conformer: shape; relative energy (eV)
- 1: C1-C2-C3-C4 86°; 0.000
- 2: C1-C2-C3-C4 -180°; 0.006